## Conformers, computed (gas phase, atoms numbered as in the SMILES, hydrogens last, from a machine-learned potential, ±0.4 kJ/mol)

### O=[N+]([O-])[C@@H](O)Cc1cnoc1

conformer	shape	relative energy (kJ/mol)
1	O1-N2-C4-O5 11°; N2-C4-O5-H13 -22°; N2-C4-C6-C7 -59°; C4-C6-C7-C8 -74°; hydrogen bond O5-H···O1 2.00 Å	0.00
2	O1-N2-C4-O5 -8°; N2-C4-O5-H13 12°; N2-C4-C6-C7 -60°; C4-C6-C7-C8 -77°; hydrogen bond O5-H···O1 1.95 Å	0.36
3	O1-N2-C4-O5 158°; N2-C4-O5-H13 34°; N2-C4-C6-C7 174°; C4-C6-C7-C8 61°; hydrogen bond O5-H···O3 2.07 Å	4.26
4	O1-N2-C4-O5 -23°; N2-C4-O5-H13 31°; N2-C4-C6-C7 175°; C4-C6-C7-C8 -129°; hydrogen bond O5-H···O1 2.04 Å	5.33
5	O1-N2-C4-O5 -47°; N2-C4-O5-H13 56°; N2-C4-C6-C7 59°; C4-C6-C7-C8 88°	6.83

### O=[N+]([O-])[C@@H](O)Cc1nc(F)no1

conformer	shape	relative energy (kJ/mol)
1	O1-N2-C4-O5 158°; N2-C4-O5-H14 72°; N2-C4-C6-C7 -68°; C4-C6-C7-N8 -40°; hydrogen bond O5-H···N8 2.05 Å	0.00
2	O1-N2-C4-O5 36°; N2-C4-O5-H14 -47°; N2-C4-C6-C7 72°; C4-C6-C7-N8 38°	4.01
3	O1-N2-C4-O5 -172°; N2-C4-O5-H14 -18°; N2-C4-C6-C7 -69°; C4-C6-C7-N8 54°; hydrogen bond O5-H···O3 1.97 Å	6.04
4	O1-N2-C4-O5 155°; N2-C4-O5-H14 46°; N2-C4-C6-C7 180°; C4-C6-C7-N8 121°	7.43

### O=[N+]([O-])[C@@H](O)Cc1ncc(Cl)nn1

conformer	shape	relative energy (kJ/mol)
1	O1-N2-C4-O5 147°; N2-C4-O5-H15 84°; N2-C4-C6-C7 -62°; C4-C6-C7-N8 122°; hydrogen bond O5-H···N13 1.97 Å	0.00
2	O1-N2-C4-O5 148°; N2-C4-O5-H15 80°; N2-C4-C6-C7 -61°; C4-C6-C7-N8 -50°; hydrogen bond O5-H···N8 1.99 Å	2.45
3	O1-N2-C4-O5 -30°; N2-C4-O5-H15 50°; N2-C4-C6-C7 179°; C4-C6-C7-N8 -58°	7.69
4	O1-N2-C4-O5 153°; N2-C4-O5-H15 43°; N2-C4-C6-C7 62°; C4-C6-C7-N8 -103°	8.22
5	O1-N2-C4-O5 154°; N2-C4-O5-H15 48°; N2-C4-C6-C7 179°; C4-C6-C7-N8 110°	9.35

### O=[N+]([O-])[C@@H](O)Cc1nccc(F)n1

conformer	shape	relative energy (kJ/mol)
1	O1-N2-C4-O5 152°; N2-C4-O5-H15 82°; N2-C4-C6-C7 -64°; C4-C6-C7-N8 -49°; hydrogen bond O5-H···N8 1.93 Å	0.00
2	O1-N2-C4-O5 147°; N2-C4-O5-H15 83°; N2-C4-C6-C7 -61°; C4-C6-C7-N8 123°; hydrogen bond O5-H···N13 1.98 Å	1.66
3	O1-N2-C4-O5 152°; N2-C4-O5-H15 43°; N2-C4-C6-C7 62°; C4-C6-C7-N8 -111°	9.31
4	O1-N2-C4-O5 -30°; N2-C4-O5-H15 52°; N2-C4-C6-C7 178°; C4-C6-C7-N8 118°	9.68
5	O1-N2-C4-O5 29°; N2-C4-O5-H15 -43°; N2-C4-C6-C7 72°; C4-C6-C7-N8 -142°	10.30

### O=[N+]([O-])[C@@H](O)c1nncc(NO)c1CO

conformer	shape	relative energy (kJ/mol)
1	O1-N2-C4-O5 -17°; N2-C4-O5-H17 93°; N2-C4-C6-N7 -99°; C9-C10-N11-O12 17°; C10-N11-O12-H20 -123°; hydrogen bond O5-H···N7 1.98 Å; hydrogen bond N11-H···O15 2.19 Å; hydrogen bond O15-H···O3 2.21 Å	0.00
2	O1-N2-C4-O5 -22°; N2-C4-O5-H17 92°; N2-C4-C6-N7 -98°; C9-C10-N11-O12 -19°; C10-N11-O12-H20 121°; hydrogen bond O5-H···N7 1.98 Å; hydrogen bond N11-H···O15 2.03 Å	10.00
3	O1-N2-C4-O5 159°; N2-C4-O5-H17 91°; N2-C4-C6-N7 -98°; C9-C10-N11-O12 19°; C10-N11-O12-H20 -122°; hydrogen bond O5-H···N7 1.96 Å; hydrogen bond O15-H···O1 1.89 Å	17.02
4	O1-N2-C4-O5 23°; N2-C4-O5-H17 -45°; N2-C4-C6-N7 116°; C9-C10-N11-O12 -19°; C10-N11-O12-H20 121°; hydrogen bond N11-H···O15 2.03 Å	27.09
5	O1-N2-C4-O5 153°; N2-C4-O5-H17 41°; N2-C4-C6-N7 -10°; C9-C10-N11-O12 19°; C10-N11-O12-H20 -120°; hydrogen bond N11-H···O15 2.07 Å	33.20

### O=[N+]([O-])[C@@H](Oc1ccccn1)[C@@H]1CCO1

conformer	shape	relative energy (kJ/mol)
1	O1-N2-C4-O5 -17°; N2-C4-O5-C6 -74°; C4-O5-C6-C7 -178°; N2-C4-C12-C13 -79°	0.00
2	O1-N2-C4-O5 171°; N2-C4-O5-C6 -72°; C4-O5-C6-C7 175°; N2-C4-C12-C13 66°	6.59
3	O1-N2-C4-O5 -32°; N2-C4-O5-C6 -68°; C4-O5-C6-C7 178°; N2-C4-C12-C13 168°	10.41